Computed positions (Å) and forces (eV/Å, ±0.009), a distorted molecule. Atoms in the order of the SMILES, hydrogens last

CC(=O)O/C=C\C(C=O)C=O

Energy above the relaxed shape: 0.281 eV

atom  x (Å)   y (Å)   z (Å)   Fx (eV/Å)  Fy (eV/Å)  Fz (eV/Å)
C1    2.087   0.777   -2.369  0.011      -0.027     0.029
C2    1.556   1.501   -1.173  0.038      0.151      -0.017
O3    1.761   2.643   -0.879  0.010      -0.048     -0.028
O4    0.769   0.664   -0.428  -0.356     -0.236     0.413
C5    0.192   1.189   0.711   -1.201     -0.479     1.564
C6    -0.615  0.434   1.527   3.230      -1.706     -5.843
C7    -0.866  -1.015  1.090   -0.267     0.699      0.752
C8    -1.537  -1.168  -0.273  0.021      0.162      0.065
O9    -1.668  -2.235  -0.813  0.034      0.012      0.038
C10   -1.739  -1.728  2.112   -0.002     -0.210     -0.140
O11   -2.108  -1.229  3.142   -0.009     0.017      0.023
H12   1.257   0.441   -2.987  -0.009     0.000      -0.003
H13   2.637   -0.105  -2.049  -0.007     0.014      -0.005
H14   2.731   1.441   -2.934  -0.006     0.001      0.006
H15   0.423   2.221   0.915   0.085      0.059      -0.089
H16   -1.029  0.806   2.350   -1.576     1.454      3.159
H17   0.049   -1.614  1.018   0.046      0.149      0.055
H18   -1.921  -0.236  -0.719  -0.013     0.000      -0.012
H19   -2.017  -2.756  1.830   -0.026     -0.011     0.036

Bond to hydrogen, length, relaxed length, force on H away from its neighbour:
C1–H12 1.088 1.088 0.009
C1–H13 1.088 1.088 -0.016
C1–H14 1.084 1.084 -0.006
C5–H15 1.077 1.077 0.058
C6–H16 0.994 1.079 3.818
C7–H17 1.096 1.096 -0.047
C8–H18 1.102 1.102 0.009
C10–H19 1.102 1.102 0.008